Conformers (computed, isolated molecules, atoms numbered as in the SMILES, hydrogens last, from a machine-learned potential, ±0.1 kcal/mol):

CC#C[C@@H]1CC[C@@H]1c1ccc(C)cc1:

conformer,shape,ΔE (kcal/mol)
1,C6-C7-C8-C9 -29°,0.00
2,C6-C7-C8-C9 -17°,0.44

CC#C[C@@H]1CC[C@@H]1c1ccc([N+](=O)[O-])cc1:

conformer,shape,ΔE (kcal/mol)
1,C6-C7-C8-C9 25°; C10-C11-N12-O13 0°,0.00
2,C6-C7-C8-C9 27°; C10-C11-N12-O13 1°,0.03
3,C6-C7-C8-C9 25°; C10-C11-N12-O13 -1°,0.04
4,C6-C7-C8-C9 166°; C10-C11-N12-O13 179°,0.35

CC#C[C@@H]1CC[C@H]1c1ccc([N+](=O)[O-])cc1:

conformer,shape,ΔE (kcal/mol)
1,C6-C7-C8-C9 145°; C10-C11-N12-O13 0°,0.00
2,C6-C7-C8-C9 -35°; C10-C11-N12-O13 -180°,0.00
3,C6-C7-C8-C9 48°; C10-C11-N12-O13 0°,0.38
4,C6-C7-C8-C9 24°; C10-C11-N12-O13 1°,2.64

CC#C[C@@H]1CC[C@@H]1c1ccccc1:

conformer,shape,ΔE (kcal/mol)
1,C6-C7-C8-C9 -156°,0.00
2,C6-C7-C8-C9 164°,0.33

CC(=O)[C@@H]1CC[C@H]1Br:

conformer,shape,ΔE (kcal/mol)
1,C1-C2-C4-C5 -175°,0.00
2,C1-C2-C4-C5 -89°,1.67

CC(=O)[C@@H]1CC[C@@H]1C(=O)O:

conformer,shape,ΔE (kcal/mol)
1,C1-C2-C4-C5 -44°; C6-C7-C8-O9 -50°; C7-C8-O10-H20 180°,0.00
2,C1-C2-C4-C5 -177°; C6-C7-C8-O9 170°; C7-C8-O10-H20 -175°,0.77
3,C1-C2-C4-C5 -46°; C6-C7-C8-O9 123°; C7-C8-O10-H20 -179°,1.05
4,C1-C2-C4-C5 -92°; C6-C7-C8-O9 117°; C7-C8-O10-H20 -11°; hydrogen bond O10-H···O3 1.72 Å,2.35